# Conformers, calculated (isolated molecules, atoms numbered as in the SMILES, hydrogens last, from a machine-learned potential, ±0.4 kJ/mol)

## O=C(O)[C@@H]1C(=O)NC(=O)[C@@H]1O

conformer  shape                                                                                                                        relative energy (kJ/mol)
1          O1-C2-O3-H12 -173°; O1-C2-C4-C5 150°; C8-C10-O11-H16 -171°; hydrogen bond O3-H···O6 1.83 Å; hydrogen bond O11-H···O1 2.04 Å  0.00
2          O1-C2-O3-H12 1°; O1-C2-C4-C5 43°; C8-C10-O11-H16 24°                                                                         3.84
3          O1-C2-O3-H12 -2°; O1-C2-C4-C5 -133°; C8-C10-O11-H16 28°                                                                      5.23
4          O1-C2-O3-H12 -168°; O1-C2-C4-C5 126°; C8-C10-O11-H16 -86°; hydrogen bond O3-H···O6 2.01 Å; hydrogen bond O11-H···O1 1.88 Å   10.86

## O=C(O)[C@@H]1C(=O)NC(=O)[C@H]1O

conformer  shape                                                                                      relative energy (kJ/mol)
1          O1-C2-O3-H12 -2°; O1-C2-C4-C5 86°; C8-C10-O11-H16 -44°                                     0.00
2          O1-C2-O3-H12 -170°; O1-C2-C4-C5 140°; C8-C10-O11-H16 -57°; hydrogen bond O3-H···O6 1.89 Å  0.68
3          O1-C2-O3-H12 2°; O1-C2-C4-C5 -113°; C8-C10-O11-H16 -41°                                    4.86

## O=C(O)[C@@H]1C(=O)NC(=O)[C@@H]1OC(F)(F)F

conformer  shape                                                                                                            relative energy (kJ/mol)
1          O1-C2-O3-H16 -2°; O1-C2-C4-C5 -134°; C8-C10-O11-C12 144°; C10-O11-C12-F13 -65°                                   0.00
2          O1-C2-O3-H16 -179°; O1-C2-C4-C5 162°; C8-C10-O11-C12 105°; C10-O11-C12-F13 178°; hydrogen bond O3-H···O6 1.84 Å  6.11
3          O1-C2-O3-H16 1°; O1-C2-C4-C5 42°; C8-C10-O11-C12 78°; C10-O11-C12-F13 -95°                                       9.20
4          O1-C2-O3-H16 -2°; O1-C2-C4-C5 -130°; C8-C10-O11-C12 78°; C10-O11-C12-F13 147°                                    9.44